## Calculated geometry and vibrations (isolated molecules, Å, at the energy minimum)

### C=C[C@@H]1CC[C@H]2CC[C@@H]2C[C@@H]1CCCn1cncn1, C16H25N3

44
C16H25N3
C 0.0726 -0.9714 0.1206
H 4.3825 1.0620 -1.8512
C -0.7925 2.1300 -1.3199
H -0.6531 3.1941 -1.1890
C -0.7592 -1.0834 2.5197
H 2.4696 -1.2101 -3.9490
H 0.4067 -0.6940 -2.6823
N 3.3757 2.7011 -2.7979
H -3.8042 -0.6781 1.8784
C -0.9686 1.3197 -0.2756
C 2.5104 -0.7965 -2.9430
N 2.6885 0.6376 -3.0624
C 3.5948 1.4373 -2.4818
N 1.8244 1.3826 -3.7862
H 1.1179 -2.2246 -2.1932
H 1.8120 3.4618 -4.0536
H -1.1960 -2.0598 2.2834
H -1.3876 0.9478 2.5813
C 2.2826 2.6092 -3.5963
H -3.2748 -0.4403 -0.5584
H 1.5098 0.4059 -0.6869
H -2.4508 -1.7417 0.2657
H -3.3709 0.9355 1.3622
H -2.3809 0.3428 4.7622
H -1.2086 -0.3817 -1.4610
H 0.0484 -0.1636 4.3275
H -0.1849 -2.0283 -0.0279
H 2.1804 -1.1515 -0.2350
C -2.5021 -0.6528 0.1831
C -2.1049 -0.4320 4.0503
H 0.7630 0.2236 1.7878
H -2.8156 -1.2566 4.1189
C -2.9705 -0.0676 1.5226
C -1.1526 -0.1660 -0.3912
C 0.4079 -0.7969 1.6058
H 1.2439 -1.4621 1.8429
H 3.4003 -1.1828 -2.4456
H -0.4214 -1.8508 4.6309
C 1.3208 -0.6707 -0.7135
C 1.2524 -1.1407 -2.1602
H -0.7697 1.7488 -2.3336
H -0.9682 1.7504 0.7192
C -1.8783 -0.0297 2.5769
C -0.6494 -0.9564 4.0552

Frequencies (harmonic, cm-1): 12, 28, 48, 60, 72, 105, 106, 151, 160, 178, 213, 226, 245, 286, 288, 307, 339, 348, 372, 422, 430, 462, 528, 543, 630, 639, 661, 675, 693, 697, 730, 774, 806, 833, 861, 869, 887, 898, 904, 922, 939, 944, 945, 955, 971, 983, 1015, 1020, 1027, 1042, 1052, 1075, 1078, 1086, 1098, 1116, 1127, 1147, 1161, 1169, 1173, 1182, 1215, 1220, 1235, 1242, 1248, 1257, 1263, 1269, 1282, 1286, 1306, 1310, 1313, 1326, 1330, 1338, 1347, 1357, 1368, 1375, 1379, 1386, 1393, 1403, 1405, 1420, 1422, 1470, 1482, 1487, 1489, 1490, 1494, 1495, 1500, 1502, 1510, 1552, 1685, 2983, 3003, 3010, 3012, 3021, 3028, 3029, 3037, 3042, 3048, 3054, 3055, 3062, 3063, 3064, 3077, 3103, 3112, 3121, 3124, 3135, 3161, 3228, 3262, 3269
Zero-point energy: 246.8 kcal/mol
Entropy at 298.15 K (vibrations below 60 cm^-1 counted as 60): 569.4 J/(mol K)
Rotational constants (GHz): 0.806, 0.185, 0.177

### c1[nH]nc2c1CCN[C@@H]1CCC[C@H]21, C10H15N3

28
C10H15N3
H 2.0003 1.4654 -0.6704
H -2.1489 -1.7580 0.5182
C 0.5734 1.9931 0.8538
C -0.6632 -1.0880 -2.3280
H 1.6105 -1.1726 4.0183
H -1.9977 -0.0192 0.2875
H -2.6477 -0.2881 -1.9155
H 0.9580 2.8354 -1.0690
H 1.3479 -0.6538 -1.5561
C 0.9706 1.8466 -0.6096
H -2.5624 -2.0371 -1.8117
N 1.2779 -0.7207 3.1886
N 0.7912 -1.4702 2.1862
C -2.0210 -1.1175 -1.5951
C 1.2839 0.5997 2.9009
H -0.7047 -0.5575 -3.2803
H -0.3155 -2.1008 -2.5331
C 0.2945 -0.4281 -1.3392
C 0.7554 0.7337 1.6364
H 1.1765 2.7823 1.3075
H 1.6591 1.3319 3.5950
C -0.1484 -1.0902 -0.0287
C 0.4637 -0.5941 1.2362
H -0.4680 2.3212 0.8841
C -1.6816 -0.9888 -0.0939
H 0.0316 1.3100 -2.3197
H 0.1288 -2.1447 -0.1077
N 0.0361 1.0102 -1.3548

Frequencies (harmonic, cm-1): 76, 97, 122, 180, 234, 276, 325, 339, 364, 402, 425, 484, 519, 618, 655, 667, 682, 745, 767, 779, 807, 847, 869, 905, 916, 918, 950, 962, 979, 1024, 1037, 1053, 1078, 1087, 1140, 1150, 1162, 1202, 1219, 1220, 1243, 1252, 1276, 1290, 1303, 1312, 1328, 1332, 1342, 1361, 1373, 1389, 1416, 1423, 1479, 1484, 1489, 1494, 1494, 1508, 1519, 1531, 1614, 2958, 2967, 3031, 3042, 3049, 3064, 3073, 3075, 3077, 3089, 3108, 3125, 3256, 3536, 3695
Zero-point energy: 155.4 kcal/mol
Entropy at 298.15 K (vibrations below 60 cm^-1 counted as 60): 417.6 J/(mol K)
Rotational constants (GHz): 1.438, 0.689, 0.530

### CC=C=CCl, C4H5Cl

10
C4H5Cl
C -0.4056 0.5258 -1.4946
H -1.1126 0.0190 -2.1509
Cl 1.2997 0.5131 2.9770
C 0.1414 -0.3646 2.0220
H 0.8314 -1.2637 -1.0436
H -0.6220 -0.8533 2.6061
C 0.2073 -0.4149 0.7215
C 0.2631 -0.4616 -0.5844
H -0.9365 1.2839 -0.9257
H 0.3339 1.0162 -2.1273

Frequencies (harmonic, cm-1): 112, 152, 201, 283, 480, 552, 715, 768, 868, 903, 1061, 1102, 1155, 1266, 1408, 1418, 1493, 1506, 2024, 3043, 3108, 3136, 3151, 3215
Zero-point energy: 47.3 kcal/mol
Entropy at 298.15 K (vibrations below 60 cm^-1 counted as 60): 325.6 J/(mol K)
Rotational constants (GHz): 15.188, 1.571, 1.510